Conformers, calculated (gas phase, atoms numbered as in the SMILES, hydrogens last, ±0.1 kcal/mol):

COC(=O)/C=C/C(=O)OCC(=O)OC:

{"conformer": "1", "shape": "C1-O2-C3-O4 0°; O2-C3-C5-C6 -178°; C5-C6-C7-O8 2°; C6-C7-O9-C10 177°; C7-O9-C10-C11 -73°", "delta_e_kcal_per_mol": 0.00}
{"conformer": "2", "shape": "C1-O2-C3-O4 0°; O2-C3-C5-C6 179°; C5-C6-C7-O8 176°; C6-C7-O9-C10 177°; C7-O9-C10-C11 -73°", "delta_e_kcal_per_mol": 0.51}
{"conformer": "3", "shape": "C1-O2-C3-O4 0°; O2-C3-C5-C6 -1°; C5-C6-C7-O8 -1°; C6-C7-O9-C10 177°; C7-O9-C10-C11 -73°", "delta_e_kcal_per_mol": 0.57}

COC(=O)/C=C\C(=O)OCC(=O)OC:

{"conformer": "1", "shape": "C1-O2-C3-O4 0°; O2-C3-C5-C6 -178°; C5-C6-C7-O8 -100°; C6-C7-O9-C10 178°; C7-O9-C10-C11 -74°", "delta_e_kcal_per_mol": 0.00}
{"conformer": "2", "shape": "C1-O2-C3-O4 7°; O2-C3-C5-C6 82°; C5-C6-C7-O8 3°; C6-C7-O9-C10 178°; C7-O9-C10-C11 -73°", "delta_e_kcal_per_mol": 0.38}
{"conformer": "3", "shape": "C1-O2-C3-O4 -7°; O2-C3-C5-C6 -75°; C5-C6-C7-O8 -10°; C6-C7-O9-C10 175°; C7-O9-C10-C11 -74°", "delta_e_kcal_per_mol": 0.47}
{"conformer": "4", "shape": "C1-O2-C3-O4 -7°; O2-C3-C5-C6 -84°; C5-C6-C7-O8 -1°; C6-C7-O9-C10 178°; C7-O9-C10-C11 -70°", "delta_e_kcal_per_mol": 0.79}

COC(=O)/C=C/C(=O)OCC(C)=O:

{"conformer": "1", "shape": "C1-O2-C3-O4 0°; O2-C3-C5-C6 -180°; C5-C6-C7-O8 3°; C6-C7-O9-C10 176°; C7-O9-C10-C11 -72°", "delta_e_kcal_per_mol": 0.00}
{"conformer": "2", "shape": "C1-O2-C3-O4 0°; O2-C3-C5-C6 -180°; C5-C6-C7-O8 1°; C6-C7-O9-C10 -178°; C7-O9-C10-C11 -79°", "delta_e_kcal_per_mol": 0.30}
{"conformer": "3", "shape": "C1-O2-C3-O4 0°; O2-C3-C5-C6 -178°; C5-C6-C7-O8 -175°; C6-C7-O9-C10 -174°; C7-O9-C10-C11 72°", "delta_e_kcal_per_mol": 0.52}
{"conformer": "4", "shape": "C1-O2-C3-O4 0°; O2-C3-C5-C6 0°; C5-C6-C7-O8 -1°; C6-C7-O9-C10 -175°; C7-O9-C10-C11 72°", "delta_e_kcal_per_mol": 0.56}
{"conformer": "5", "shape": "C1-O2-C3-O4 0°; O2-C3-C5-C6 -1°; C5-C6-C7-O8 -179°; C6-C7-O9-C10 -175°; C7-O9-C10-C11 72°", "delta_e_kcal_per_mol": 0.95}